Conformers, computed (isolated molecules, atoms numbered as in the SMILES, hydrogens last, from a machine-learned potential, ±0.4 kJ/mol):

C1CS[C@@H]2OCN[C@H]2C1

| conformer | shape | ΔE (kJ/mol) |
| --- | --- | --- |
| 1 | O5 on C4 equatorial; N7 on C8 equatorial | 0.00 |
| 2 | O5 on C4 equatorial; N7 on C8 equatorial | 12.98 |
| 3 | differs in other angles | 16.13 |
| 4 | differs in other angles | 30.85 |

C1CS[C@@H]2SCC[C@@H]2CS1

| conformer | shape | ΔE (kJ/mol) |
| --- | --- | --- |
| 1 | differs in other angles | 0.00 |
| 2 | differs in other angles | 12.61 |
| 3 | differs in other angles | 16.28 |

C1CS[C@@H]2SCS[C@@H]2C1

| conformer | shape | ΔE (kJ/mol) |
| --- | --- | --- |
| 1 | differs in other angles | 0.00 |
| 2 | differs in other angles | 0.56 |
| 3 | differs in other angles | 1.20 |

C1CS[C@@H]2SCSC[C@@H]2C1

| conformer | shape | ΔE (kJ/mol) |
| --- | --- | --- |
| 1 | differs in other angles | 0.00 |
| 2 | differs in other angles | 0.82 |
| 3 | differs in other angles | 7.85 |
| 4 | differs in other angles | 15.62 |
| 5 | differs in other angles | 18.56 |

C1CS[C@@H]2SCSC[C@H]2C1

| conformer | shape | ΔE (kJ/mol) |
| --- | --- | --- |
| 1 | differs in other angles | 0.00 |
| 2 | differs in other angles | 3.20 |
| 3 | differs in other angles | 14.79 |
| 4 | differs in other angles | 18.37 |

C1CSC[C@@H](CCCc2nnsn2)C1

| conformer | shape | ΔE (kJ/mol) |
| --- | --- | --- |
| 1 | C4-C5-C6-C7 -65°; C5-C6-C7-C8 -175°; C6-C7-C8-C9 -63°; C7-C8-C9-N10 109°; C6 on C5 equatorial | 0.00 |
| 2 | C4-C5-C6-C7 -108°; C5-C6-C7-C8 65°; C6-C7-C8-C9 67°; C7-C8-C9-N10 -115°; C6 on C5 equatorial | 7.55 |
| 3 | C4-C5-C6-C7 -64°; C5-C6-C7-C8 -58°; C6-C7-C8-C9 83°; C7-C8-C9-N10 53° | 16.43 |
| 4 | C4-C5-C6-C7 -178°; C5-C6-C7-C8 178°; C6-C7-C8-C9 -180°; C7-C8-C9-N10 86° | 19.94 |
| 5 | C4-C5-C6-C7 -69°; C5-C6-C7-C8 -178°; C6-C7-C8-C9 64°; C7-C8-C9-N10 70° | 19.96 |